Reaction enthalpies from bond strengths, calculated (isolated molecules, 298.15 K, bond dissociation enthalpies in kcal/mol, machine-learned potential, ±0.5 kcal/mol)

CCCCCC#N + bromine (BrBr) → N#CCCCBr + bromoethane (CCBr): ΔH -7.3 kcal/mol
  broken: C-C in CCCCCC#N 89.0, Br-Br in bromine (BrBr) 46.0
  formed: C-Br in N#CCCCBr 71.4, C-Br in bromoethane (CCBr) 70.9

C=Cc1cccc(OCSC)c1 + hydrogen chloride (Cl) → C=Cc1cccc(OCSCCl)c1 + hydrogen ([H][H]): ΔH 16.9 kcal/mol
  broken: C-H in C=Cc1cccc(OCSC)c1 94.9, Cl-H in hydrogen chloride (Cl) 103.0
  formed: C-Cl in C=Cc1cccc(OCSCCl)c1 76.9, H-H in hydrogen ([H][H]) 104.1

CN=CCCF + hydrogen ([H][H]) → fluoromethane (CF) + CC=NC: ΔH -7.9 kcal/mol
  broken: C-C in CN=CCCF 79.9, H-H in hydrogen ([H][H]) 104.1
  formed: C-H in fluoromethane (CF) 101.0, C-H in CC=NC 90.9